Conformers, computed (gas phase, atoms numbered as in the SMILES, hydrogens last, ±0.1 kcal/mol):

C=CC(CC(C)C)(OC)OC

conformer	shape	ΔE (kcal/mol)
1	C1-C2-C3-C4 -123°; C2-C3-C4-C5 69°; C3-C4-C5-C6 -89°; C2-C3-O8-C9 -179°; C2-C3-O10-C11 -59°	0.00
2	C1-C2-C3-C4 109°; C2-C3-C4-C5 43°; C3-C4-C5-C6 63°; C2-C3-O8-C9 60°; C2-C3-O10-C11 179°	0.40
3	C1-C2-C3-C4 98°; C2-C3-C4-C5 -53°; C3-C4-C5-C6 171°; C2-C3-O8-C9 -176°; C2-C3-O10-C11 -68°	1.22
4	C1-C2-C3-C4 98°; C2-C3-C4-C5 -58°; C3-C4-C5-C6 -139°; C2-C3-O8-C9 -175°; C2-C3-O10-C11 -69°	1.96
5	C1-C2-C3-C4 113°; C2-C3-C4-C5 149°; C3-C4-C5-C6 152°; C2-C3-O8-C9 60°; C2-C3-O10-C11 177°	2.18

CC(=O)[C@@H]1C[C@@H](N/C(=N\O)n2cc(F)nn2)N[C@@H](Br)C1

conformer	shape	ΔE (kcal/mol)
1	C1-C2-C4-C5 -58°; C5-C6-N7-C8 -122°; C6-N7-C8-N9 -152°; C8-N9-O10-H29 -177°; N7-C8-N11-C12 -153°; C2 on C4 axial; N7 on C6 equatorial; Br19 on C18 equatorial	0.00
2	C1-C2-C4-C5 -51°; C5-C6-N7-C8 -58°; C6-N7-C8-N9 145°; C8-N9-O10-H29 178°; N7-C8-N11-C12 153°; C2 on C4 axial; N7 on C6 equatorial; Br19 on C18 equatorial	1.30
3	C1-C2-C4-C5 -177°; C5-C6-N7-C8 38°; C6-N7-C8-N9 45°; C8-N9-O10-H29 5°; N7-C8-N11-C12 -168°; C2 on C4 axial; N7 on C6 equatorial; Br19 on C18 equatorial; hydrogen bond N7-H···N16 2.08 Å; hydrogen bond O10-H···N17 1.77 Å	2.01
4	C1-C2-C4-C5 -149°; C5-C6-N7-C8 -121°; C6-N7-C8-N9 41°; C8-N9-O10-H29 -176°; N7-C8-N11-C12 -161°; C2 on C4 axial; N7 on C6 equatorial; Br19 on C18 equatorial	2.85

O=C(O)c1cccc(/C=C\c2ccc(Cl)cc2)c1

conformer	shape	ΔE (kcal/mol)
1	O1-C2-O3-H19 0°; O1-C2-C4-C5 -2°; C7-C8-C9-C10 142°; C9-C10-C11-C12 -42°	0.00
2	O1-C2-O3-H19 0°; O1-C2-C4-C5 -178°; C7-C8-C9-C10 -41°; C9-C10-C11-C12 142°	0.03
3	O1-C2-O3-H19 0°; O1-C2-C4-C5 177°; C7-C8-C9-C10 140°; C9-C10-C11-C12 -38°	0.28
4	O1-C2-O3-H19 0°; O1-C2-C4-C5 -1°; C7-C8-C9-C10 0°; C9-C10-C11-C12 87°	1.77

CC(=O)Oc1csc(S(C)(=O)=O)n1

conformer	shape	ΔE (kcal/mol)
1	C1-C2-O4-C5 180°; C2-O4-C5-C6 -3°; S7-C8-S9-C10 126°	0.00
2	C1-C2-O4-C5 173°; C2-O4-C5-C6 111°; S7-C8-S9-C10 -120°	0.50
3	C1-C2-O4-C5 -11°; C2-O4-C5-C6 123°; S7-C8-S9-C10 123°	3.79

O=C(CCCl)C(=O)CCCl

conformer	shape	ΔE (kcal/mol)
1	O1-C2-C3-C4 0°; C2-C3-C4-Cl5 180°; O1-C2-C6-O7 180°; C2-C6-C8-C9 180°; C6-C8-C9-Cl10 180°	0.00
2	O1-C2-C3-C4 -18°; C2-C3-C4-Cl5 -72°; O1-C2-C6-O7 180°; C2-C6-C8-C9 -164°; C6-C8-C9-Cl10 72°	0.05
3	O1-C2-C3-C4 0°; C2-C3-C4-Cl5 180°; O1-C2-C6-O7 174°; C2-C6-C8-C9 -162°; C6-C8-C9-Cl10 71°	0.06
4	O1-C2-C3-C4 0°; C2-C3-C4-Cl5 -179°; O1-C2-C6-O7 157°; C2-C6-C8-C9 -51°; C6-C8-C9-Cl10 -50°	0.13
5	O1-C2-C3-C4 -116°; C2-C3-C4-Cl5 62°; O1-C2-C6-O7 -152°; C2-C6-C8-C9 66°; C6-C8-C9-Cl10 62°	0.18

O/C=C/c1cccc(CO)c1

conformer	shape	ΔE (kcal/mol)
1	H12-O1-C2-C3 1°; C2-C3-C4-C5 8°; C7-C8-C9-O10 131°; C8-C9-O10-H20 -55°	0.00
2	H12-O1-C2-C3 -1°; C2-C3-C4-C5 165°; C7-C8-C9-O10 49°; C8-C9-O10-H20 54°	0.05
3	H12-O1-C2-C3 177°; C2-C3-C4-C5 165°; C7-C8-C9-O10 141°; C8-C9-O10-H20 -56°	0.95
4	H12-O1-C2-C3 -2°; C2-C3-C4-C5 159°; C7-C8-C9-O10 26°; C8-C9-O10-H20 -171°	1.15
5	H12-O1-C2-C3 1°; C2-C3-C4-C5 14°; C7-C8-C9-O10 25°; C8-C9-O10-H20 -173°	1.18